Calculated deprotonation enthalpies (isolated molecules, 298.15 K, ±0.5 kcal/mol):

**CCC1CC(CO)CO1**

| ion formed | atom | deprotonation enthalpy (kcal/mol) |
| --- | --- | --- |
| CCC1CC(C[O-])CO1 | O | 371.6 |

**CC(=O)OC1CC(C#N)CO1**

| ion formed | atom | deprotonation enthalpy (kcal/mol) |
| --- | --- | --- |
| [CH2-]C(=O)OC1CC(C#N)CO1 | C | 359.9 |
| CC(=O)OC1C[C-](C#N)CO1 | C | 361.2 |

**CC(=O)C(=O)CO**

| ion formed | atom | deprotonation enthalpy (kcal/mol) |
| --- | --- | --- |
| CC(=O)C(=O)[CH-]O | C | 344.4 |
| [CH2-]C(=O)C(=O)CO | C | 345.9 |
| CC(=O)C(=O)C[O-] | O | 359.7 |

**C=CC(OC=CB(O)O)c1ccc(Cl)cc1**

| ion formed | atom | deprotonation enthalpy (kcal/mol) |
| --- | --- | --- |
| C=CC(OC=CB([O-])O)c1ccc(Cl)cc1 | O | 355.4 |